**Conformers (calculated, isolated molecules, atoms numbered as in the SMILES, hydrogens last, from a machine-learned potential, ±0.1 kcal/mol)**

C=C[C@H]1C[C@@H]1B(O)O

conformer	shape	relative energy (kcal/mol)
1	C1-C2-C3-C4 147°; C4-C5-B6-O7 -32°; C5-B6-O7-H16 -180°; C5-B6-O8-H17 0°	0.00
2	C1-C2-C3-C4 148°; C4-C5-B6-O7 -32°; C5-B6-O7-H16 0°; C5-B6-O8-H17 -180°	1.21
3	C1-C2-C3-C4 19°; C4-C5-B6-O7 -31°; C5-B6-O7-H16 -179°; C5-B6-O8-H17 0°	1.29

C=C[C@H]1C[C@@H]1Br

conformer	shape	relative energy (kcal/mol)
1	C1-C2-C3-C4 16°	0.00
2	C1-C2-C3-C4 -93°	0.54

C=C[C@H]1C[C@H]1C#N

conformer	shape	relative energy (kcal/mol)
1	C1-C2-C3-C4 23°	0.00
2	C1-C2-C3-C4 -147°	1.83

C=C[C@H]1C[C@@H]1C(=O)O

conformer	shape	relative energy (kcal/mol)
1	C1-C2-C3-C4 21°; C4-C5-C6-O7 -31°; C5-C6-O8-H16 180°	0.00
2	C1-C2-C3-C4 -90°; C4-C5-C6-O7 -32°; C5-C6-O8-H16 -180°	0.29
3	C1-C2-C3-C4 21°; C4-C5-C6-O7 147°; C5-C6-O8-H16 -180°	1.04
4	C1-C2-C3-C4 -90°; C4-C5-C6-O7 147°; C5-C6-O8-H16 -180°	1.29

C=C[C@H]1C[C@H]1C(=O)OC

conformer	shape	relative energy (kcal/mol)
1	C1-C2-C3-C4 148°; C4-C5-C6-O7 20°; C5-C6-O8-C9 -180°	0.00
2	C1-C2-C3-C4 5°; C4-C5-C6-O7 6°; C5-C6-O8-C9 -179°	2.11
3	C1-C2-C3-C4 150°; C4-C5-C6-O7 0°; C5-C6-O8-C9 -8°	7.53
4	C1-C2-C3-C4 2°; C4-C5-C6-O7 -6°; C5-C6-O8-C9 -5°	9.38

C=C[C@H]1C[C@@H]1C(C)(C)C

conformer	shape	relative energy (kcal/mol)
1	C1-C2-C3-C4 15°; C4-C5-C6-C7 -29°	0.00
2	C1-C2-C3-C4 -92°; C4-C5-C6-C7 -42°	0.18
3	C1-C2-C3-C4 -28°; C4-C5-C6-C7 -37°	0.37